# Vibrations of Cc1ccccc1[C@@H](C)c1cnn[nH]1, C11H13N3 (calculated, gas phase, harmonic)

Vibrational wavenumbers, cm⁻¹: 36, 43, 69, 141, 152, 183, 228, 254, 292, 313, 318, 394, 450, 485, 514, 546, 620, 621, 674, 715, 729, 746, 763, 786, 832, 843, 887, 963, 987, 1002, 1006, 1013, 1045, 1062, 1072, 1079, 1087, 1093, 1131, 1149, 1180, 1205, 1227, 1252, 1274, 1316, 1321, 1337, 1359, 1378, 1414, 1422, 1458, 1480, 1496, 1502, 1506, 1513, 1529, 1603, 1626, 1654, 3034, 3044, 3046, 3096, 3125, 3129, 3130, 3175, 3188, 3200, 3210, 3272, 3640
Zero-point energy: 590.1 kJ/mol
Entropy at 298.15 K (vibrations below 60 cm^-1 counted as 60): 458.7 J/(mol K)
Rotational constants (GHz): 1.243, 0.492, 0.455